# Calculated conformers (isolated molecules, atoms numbered as in the SMILES, hydrogens last, ±0.004 eV)

## COC(=O)c1cocc1C(C)=O

{"conformer": "1", "shape": "C1-O2-C3-O4 2°; O2-C3-C5-C6 15°; C8-C9-C10-C11 -156°", "relative_energy_ev": 0.000}
{"conformer": "2", "shape": "C1-O2-C3-O4 -1°; O2-C3-C5-C6 158°; C8-C9-C10-C11 147°", "relative_energy_ev": 0.061}
{"conformer": "3", "shape": "C1-O2-C3-O4 5°; O2-C3-C5-C6 -142°; C8-C9-C10-C11 27°", "relative_energy_ev": 0.072}

## COC(=O)c1cocc1C(N)=O

{"conformer": "1", "shape": "C1-O2-C3-O4 0°; O2-C3-C5-C6 0°; C8-C9-C10-N11 -180°; C9-C10-N11-H18 -1°; hydrogen bond N11-H···O4 1.85 Å", "relative_energy_ev": 0.000}
{"conformer": "2", "shape": "C1-O2-C3-O4 0°; O2-C3-C5-C6 -179°; C8-C9-C10-N11 179°; C9-C10-N11-H18 1°", "relative_energy_ev": 0.165}
{"conformer": "3", "shape": "C1-O2-C3-O4 -4°; O2-C3-C5-C6 154°; C8-C9-C10-N11 -45°; C9-C10-N11-H18 -175°", "relative_energy_ev": 0.300}
{"conformer": "4", "shape": "C1-O2-C3-O4 0°; O2-C3-C5-C6 26°; C8-C9-C10-N11 49°; C9-C10-N11-H18 25°", "relative_energy_ev": 0.319}